## Conformers, calculated (isolated molecules, atoms numbered as in the SMILES, hydrogens last, ±0.1 kcal/mol)

### C=C(CO/C=C\[SiH3])B(O)O

conformer: shape, energy above the lowest (kcal/mol)
1: C1-C2-C3-O4 -132°; C2-C3-O4-C5 70°; C3-O4-C5-C6 -172°; C1-C2-B8-O9 -14°; C2-B8-O9-H20 177°, 0.00
2: C1-C2-C3-O4 133°; C2-C3-O4-C5 176°; C3-O4-C5-C6 177°; C1-C2-B8-O9 -162°; C2-B8-O9-H20 7°, 0.81
3: C1-C2-C3-O4 -125°; C2-C3-O4-C5 72°; C3-O4-C5-C6 -173°; C1-C2-B8-O9 -24°; C2-B8-O9-H20 -5°, 2.98

### C=C(CO/C=C/[SiH3])C(F)F

1: C1-C2-C3-O4 0°; C2-C3-O4-C5 180°; C3-O4-C5-C6 0°; C1-C2-C8-F9 -122°, 0.00
2: C1-C2-C3-O4 10°; C2-C3-O4-C5 80°; C3-O4-C5-C6 -3°; C1-C2-C8-F9 10°, 1.77
3: C1-C2-C3-O4 -104°; C2-C3-O4-C5 -178°; C3-O4-C5-C6 -1°; C1-C2-C8-F9 122°, 1.90
4: C1-C2-C3-O4 -1°; C2-C3-O4-C5 178°; C3-O4-C5-C6 177°; C1-C2-C8-F9 120°, 2.06
5: C1-C2-C3-O4 -122°; C2-C3-O4-C5 73°; C3-O4-C5-C6 -166°; C1-C2-C8-F9 -123°, 2.06

### C=C(CO/C=C\[SiH3])C(F)F

1: C1-C2-C3-O4 124°; C2-C3-O4-C5 -71°; C3-O4-C5-C6 159°; C1-C2-C8-F9 121°, 0.00
2: C1-C2-C3-O4 126°; C2-C3-O4-C5 -70°; C3-O4-C5-C6 162°; C1-C2-C8-F9 123°, 0.01
3: C1-C2-C3-O4 3°; C2-C3-O4-C5 -176°; C3-O4-C5-C6 -174°; C1-C2-C8-F9 123°, 0.08
4: C1-C2-C3-O4 -125°; C2-C3-O4-C5 -172°; C3-O4-C5-C6 -179°; C1-C2-C8-F9 -123°, 0.53

### C=C(CO/C=C\[SiH3])CC(=O)O

1: C1-C2-C3-O4 131°; C2-C3-O4-C5 -68°; C3-O4-C5-C6 159°; C1-C2-C8-C9 119°; C2-C8-C9-O10 -3°, 0.00
2: C1-C2-C3-O4 -130°; C2-C3-O4-C5 69°; C3-O4-C5-C6 -161°; C1-C2-C8-C9 -118°; C2-C8-C9-O10 2°, 0.00
3: C1-C2-C3-O4 10°; C2-C3-O4-C5 77°; C3-O4-C5-C6 -170°; C1-C2-C8-C9 -109°; C2-C8-C9-O10 0°, 0.60
4: C1-C2-C3-O4 136°; C2-C3-O4-C5 168°; C3-O4-C5-C6 180°; C1-C2-C8-C9 123°; C2-C8-C9-O10 -4°, 0.76
5: C1-C2-C3-O4 138°; C2-C3-O4-C5 170°; C3-O4-C5-C6 -176°; C1-C2-C8-C9 125°; C2-C8-C9-O10 -7°, 0.79

### C=C(CO/C=C/[SiH3])N(C)C

1: C1-C2-C3-O4 -101°; C2-C3-O4-C5 -179°; C3-O4-C5-C6 0°; C1-C2-N8-C9 144°, 0.00
2: C1-C2-C3-O4 -107°; C2-C3-O4-C5 70°; C3-O4-C5-C6 -175°; C1-C2-N8-C9 6°, 1.04
3: C1-C2-C3-O4 -109°; C2-C3-O4-C5 68°; C3-O4-C5-C6 180°; C1-C2-N8-C9 6°, 1.06
4: C1-C2-C3-O4 -12°; C2-C3-O4-C5 178°; C3-O4-C5-C6 1°; C1-C2-N8-C9 -139°, 1.26
5: C1-C2-C3-O4 114°; C2-C3-O4-C5 -84°; C3-O4-C5-C6 1°; C1-C2-N8-C9 -8°, 1.50

### C=C(CO/C=C/[SiH3])S(C)(=O)=O

1: C1-C2-C3-O4 -115°; C2-C3-O4-C5 -180°; C3-O4-C5-C6 0°; C1-C2-S8-C9 107°, 0.00
2: C1-C2-C3-O4 -9°; C2-C3-O4-C5 178°; C3-O4-C5-C6 -1°; C1-C2-S8-C9 103°, 0.74
3: C1-C2-C3-O4 18°; C2-C3-O4-C5 78°; C3-O4-C5-C6 -2°; C1-C2-S8-C9 117°, 0.92
4: C1-C2-C3-O4 120°; C2-C3-O4-C5 112°; C3-O4-C5-C6 -180°; C1-C2-S8-C9 -101°, 1.18
5: C1-C2-C3-O4 117°; C2-C3-O4-C5 -70°; C3-O4-C5-C6 169°; C1-C2-S8-C9 -111°, 1.25